Calculated isomers (gas phase, 298.15 K)

C5H8O3 (±0.4 kcal/mol)

isomer: relative enthalpy (kcal/mol)
O=C(O)C[C@H]1C[C@H]1O: 2.8
CC(=O)CC(=O)CO: 0.0

C9H20O3SSi (±0.6 kcal/mol)

C[Si](C)(C)[C@H]1CC[C@@H](S(C)(=O)=O)OC1: 10.1
C[C@H](C[Si](C)(C)C)OC(=O)C[S@](C)=O: 4.0
C[C@H](C[S@@](C)=O)OC(=O)C[Si](C)(C)C: 0.0

C10H11N11O2 (±0.3 kcal/mol)

CN(c1nnn(/C=N\c2ncn[nH]2)n1)[C@H](C=O)Oc1ncc[nH]1: 0.4
CN(c1nnn(/C=N/c2ncn[nH]2)n1)[C@H](C=O)Oc1ncc[nH]1: 0.0

C5H12N2O (±0.4 kcal/mol)

NC[C@]1(N)CCOC1: 27.8
N[C@H]1CNC[C@@H](O)C1: 18.9
CCNCNC(C)=O: 10.3
CC[C@H](N)C(=O)NC: 5.1
CCC[C@H](N)C(N)=O: 0.0

C13H24N6O2S (±0.9 kcal/mol)

CN(C)c1nnc(C(C)(C)CS(=O)(=O)[C@H]2CCCN2)nc1N: 29.1
N[C@]1(Cc2nnc[nH]2)C[C@H]2CCCN[C@@H]2C[C@H]1CS(N)(=O)=O: 0.0

C10H16S (±0.2 kcal/mol)

C#C[C@H]1CCCC[C@@H](SC)C1: 0.5
C#C[C@H]1CCCC[C@H](SC)C1: 0.0

C12H14OS (±0.6 kcal/mol)

C=CO[C@H](/C=C/c1ccccc1)SC: 14.1
C=CO[C@H](/C=C\S)c1ccc(C)cc1: 12.8
C=CO[C@H](/C=C\S)Cc1ccccc1: 12.4
CS[C@H](C=O)/C=C/Cc1ccccc1: 0.0

C17H27N3 (±0.3 kcal/mol)

CN(C)[C@H]1CC[C@H]2[C@@H](Cc3ccccc3)NCN[C@@H]2C1: 8.4
CN(C)[C@H]1CC[C@H]2[C@H](Cc3ccccc3)NCN[C@H]2C1: 8.0
CN(C)[C@H]1CC[C@H]2[C@@H](Cc3ccccc3)NCN[C@H]2C1: 4.1
CN(C)[C@H]1CC[C@H]2[C@@H](C1)NCN[C@H]2Cc1ccccc1: 0.0